Geometry (calculated, gas phase, Å, at the energy minimum)

22
C9H10N2O
H -0.766 3.115 3.593
C -0.582 1.364 0.869
C -1.097 1.537 -0.434
N 1.125 -1.846 0.233
H 0.675 2.211 3.078
C -0.416 2.238 3.059
C 1.112 -2.433 -1.029
H 0.580 -2.642 -3.620
O -0.902 2.364 1.740
H -1.691 2.417 -0.628
N 0.035 -1.895 -3.217
C -0.072 -0.520 -1.116
C 0.382 -1.649 -1.876
C 0.179 0.259 1.207
C -0.850 0.607 -1.420
H -1.261 0.746 -2.410
H -0.807 1.339 3.540
H 1.615 -3.366 -1.208
C 0.421 -0.676 0.192
H 1.598 -2.214 1.034
H 0.146 -1.070 -3.788
H 0.576 0.114 2.200
SMILES: COc1ccc2c(N)c[nH]c2c1